Electron affinities of radicals, calculated (isolated molecules, 298.15 K, ±0.5 kcal/mol)

radical	anion	electron affinity (kcal/mol)
CSCNC(=O)[CH]O	CSCNC(=O)[CH-]O	30.5
CSCNC(=O)[CH]Br	CSCNC(=O)[CH-]Br	48.4
CSCNC(=O)C[O]	CSCNC(=O)C[O-]	63.7
CSCNC(=O)[CH]C#N	CSCNC(=O)[CH-]C#N	66.5
CSCNC(=O)[CH]C=O	CSCNC(=O)[CH-]C=O	71.2
CSC[N]C(=O)CBr	CSC[N-]C(=O)CBr	75.9
CSC[N]C(=O)CO	CSC[N-]C(=O)CO	76.3
CSC[N]C(=O)CC=O	CSC[N-]C(=O)CC=O	76.5
CSC[N]C(=O)CC#N	CSC[N-]C(=O)CC#N	80.7